# Computed bonds broken and formed (gas phase, 298.15 K, bond dissociation enthalpies in kJ/mol, from a machine-learned potential, ±2 kJ/mol)

CCC1=CC(C(F)F)C1 + Cl → CCC1=CC(C(F)(F)Cl)C1 + [H][H]; broken C-H in CCC1=CC(C(F)F)C1 423.8, Cl-H in Cl 431.1; formed C-Cl in CCC1=CC(C(F)(F)Cl)C1 364.1, H-H in [H][H] 435.4; ΔH 854.9 - 799.5 = 55.4 kJ/mol

CN(C)CC(=O)NCBr + S → O=C(CS)NCBr + CNC; broken C-N in CN(C)CC(=O)NCBr 329.6, S-H in S 380.5; formed C-S in O=C(CS)NCBr 298.0, N-H in CNC 392.6; ΔH 710.1 - 690.6 = 19.5 kJ/mol